Computed proton affinities (gas phase, 298.15 K, machine-learned potential, ±2 kJ/mol):

CSc1coc(C(N)=O)n1:

ion formed,atom,proton affinity (kJ/mol)
CSc1coc(C(N)=O)[nH+]1,N,891
CSc1coc(C(N)=[OH+])n1,O,874
C[SH+]c1coc(C(N)=O)n1,S,803

CC(=S)OCc1ccc([N+](=O)[O-])cc1:

ion formed,atom,proton affinity (kJ/mol)
CC(=[SH+])OCc1ccc([N+](=O)[O-])cc1,S,840
CC(=S)[OH+]Cc1ccc([N+](=O)[O-])cc1,O,734

CC1CCNCCS1:

ion formed,atom,proton affinity (kJ/mol)
CC1CC[NH2+]CCS1,N,957
CC1CCNCC[SH+]1,S,882

CCCC(C#N)c1ccc(F)cc1:

ion formed,atom,proton affinity (kJ/mol)
CCCC(C#[NH+])c1ccc(F)cc1,N,810

O=C(C=Cc1ccc(F)cc1)Cc1ccccc1:

ion formed,atom,proton affinity (kJ/mol)
[OH+]=C(C=Cc1ccc(F)cc1)Cc1ccccc1,O,910